Isomers of C7H15BrN2O, calculated (gas phase, 298.15 K, machine-learned potential, ±0.9 kJ/mol)

isomer: relative enthalpy (kJ/mol)
C[C@@H](N)N1CCC[C@@H](O)[C@@H]1Br: 10
C[C@@H](N)N1CCC[C@H](O)[C@H]1Br: 9
C[C@@H](N)N1CCC[C@H](O)[C@@H]1Br: 0
C[C@@H](N)N1CCC[C@@H](O)[C@H]1Br: 0